Tautomers, calculated (isolated molecules, 298.15 K, ±0.007 to 0.018 eV)

{"tautomer_a": "C=CS", "tautomer_b": "CC=S", "delta_h_a_to_b_ev": -0.052, "delta_g_a_to_b_ev": -0.055, "b_at_equilibrium": 89}
{"tautomer_a": "CC=CS", "tautomer_b": "CCC=S", "delta_h_a_to_b_ev": 0.052, "delta_g_a_to_b_ev": 0.054, "b_at_equilibrium": 11}
{"tautomer_a": "COC=CS", "tautomer_b": "COCC=S", "delta_h_a_to_b_ev": 0.249, "delta_g_a_to_b_ev": 0.232, "b_at_equilibrium": "<1"}
{"tautomer_a": "C=C1C=CC(C=S)C=C1", "tautomer_b": "Cc1ccc(C=S)cc1", "delta_h_a_to_b_ev": -1.454, "delta_g_a_to_b_ev": -1.470, "b_at_equilibrium": ">99"}
{"tautomer_a": "C=c1ccc(=CS)cc1", "tautomer_b": "Cc1ccc(C=S)cc1", "delta_h_a_to_b_ev": -0.855, "delta_g_a_to_b_ev": -0.857, "b_at_equilibrium": ">99"}
{"tautomer_a": "FC(F)=CS", "tautomer_b": "FC(F)C=S", "delta_h_a_to_b_ev": -0.070, "delta_g_a_to_b_ev": -0.061, "b_at_equilibrium": 91}
{"tautomer_a": "FC=CS", "tautomer_b": "FCC=S", "delta_h_a_to_b_ev": 0.152, "delta_g_a_to_b_ev": 0.135, "b_at_equilibrium": "<1"}
{"tautomer_a": "[O-][N+](O)=C=S", "tautomer_b": "O=[N+]([O-])C=S", "delta_h_a_to_b_ev": -1.196, "delta_g_a_to_b_ev": -1.149, "b_at_equilibrium": ">99"}